A distorted molecule: calculated positions (nm) and forces (kJ/mol/nm, ±9); atoms in the order of the SMILES, hydrogens last

## C=CCO/C=C\SC

Energy above the relaxed shape: 1026.6 kJ/mol

atom x y z Fx Fy Fz
C1 -0.1843 -0.1044 -0.1470 33075 30271 14476
C2 -0.0996 0.0011 -0.2247 -7158 -5666 751
C3 0.0053 0.0857 -0.1812 4121 -5300 1735
O4 0.0410 0.0331 -0.0350 -1851 2966 -392
C5 -0.0381 0.1099 0.0571 -445 -2108 3203
C6 -0.0671 0.0673 0.1925 8127 -5455 -9981
S7 0.0282 -0.0975 0.2454 -3351 2143 -125
C8 0.1826 -0.0662 0.1816 925 2688 5167
H9 -0.2317 -0.1455 -0.1786 -29843 -25084 -20169
H10 -0.1366 -0.1284 -0.0635 1179 -975 3662
H11 -0.1496 0.0063 -0.3236 966 711 293
H12 0.1015 0.0538 -0.2439 -1730 1370 1340
H13 -0.0188 0.1826 -0.1718 -321 3436 -35
H14 -0.0842 0.2033 0.0250 292 -222 -330
H15 -0.1221 0.1052 0.2558 -5118 3887 5769
H16 0.2118 -0.0964 0.0960 725 -826 -6689
H17 0.2360 0.0223 0.2208 -766 172 -741
H18 0.2422 -0.1353 0.2295 1174 -2008 2062